Calculated positions (bohr), relaxed positions (bohr), forces (hartree/bohr, ±0.00018) and work on the way back, half of force times distance (hartree), a distorted molecule. Atoms in the order of the SMILES, hydrogens last

# CN(C)[C@H]1C=C[C@@H](C#N)C=C1

{"atoms": ["C", "N", "C", "C", "C", "C", "C", "C", "N", "C", "C", "H", "H", "H", "H", "H", "H", "H", "H", "H", "H", "H", "H"],
 "positions": [[1.195, 4.734, 1.892], [0.207, 3.107, 0.015], [2.616, 2.129, -1.768], [-1.301, 1.433, 0.793], [-2.769, -0.165, -1.479], [-2.798, -2.505, -1.992], [-1.24, -4.514, -0.27], [0.3, -5.728, -1.951], [1.92, -7.009, -3.306], [-0.05, -3.233, 1.796], [0.045, -0.923, 2.376], [-0.469, 5.687, 2.7], [2.121, 6.472, 0.821], [2.609, 3.904, 3.207], [3.829, 1.299, -0.403], [1.742, 1.007, -3.075], [3.325, 3.643, -2.556], [-2.718, 2.183, 2.14], [-3.717, 1.368, -2.397], [-3.628, -3.129, -3.681], [-2.805, -5.81, 0.499], [1.062, -4.405, 3.056], [0.953, -0.189, 4.206]],
 "relaxed_positions": [[1.135, 4.898, 1.761], [0.271, 3.196, -0.209], [2.398, 2.234, -1.663], [-1.365, 1.179, 0.774], [-2.763, -0.012, -1.381], [-2.751, -2.471, -1.903], [-1.33, -4.376, -0.339], [0.445, -5.795, -1.949], [1.842, -6.903, -3.213], [0.056, -3.213, 1.855], [-0.001, -0.749, 2.356], [-0.482, 5.627, 2.806], [2.109, 6.488, 0.891], [2.449, 4.012, 3.104], [3.794, 1.234, -0.496], [1.729, 0.943, -3.116], [3.337, 3.816, -2.584], [-2.75, 2.145, 1.973], [-3.805, 1.278, -2.579], [-3.783, -3.199, -3.51], [-2.667, -5.78, 0.387], [1.113, -4.496, 3.046], [1.02, -0.057, 3.989]],
 "forces": [[0.0146, 0.0663, -0.0225], [0.139, 0.0953, -0.1064], [-0.0868, -0.0203, 0.1003], [-0.093, -0.2077, 0.052], [0.0198, 0.1256, 0.061], [0.03, -0.0707, 0.0217], [-0.1153, 0.0402, -0.0118], [0.1818, -0.149, -0.1425], [-0.1336, 0.1065, 0.1072], [0.0406, -0.0731, 0.0287], [-0.0156, 0.144, 0.0322], [0.0097, -0.0084, 0.016], [-0.0092, -0.0369, 0.0236], [-0.0126, 0.0053, -0.0021], [0.0148, -0.0162, 0.0021], [-0.0124, -0.0379, -0.0305], [0.0368, 0.0812, -0.0376], [0.0016, -0.0014, -0.0099], [-0.0108, -0.0053, -0.0234], [-0.0131, -0.0162, -0.0162], [0.0248, 0.0105, -0.0115], [-0.0026, -0.0116, -0.0007], [-0.0085, -0.0202, -0.0296]],
 "work": [[0.0065], [0.0206], [0.0137], [0.0289], [0.0127], [0.0005], [0.0084], [0.018], [0.0158], [0.0023], [0.0126], [0.001], [0.0006], [0.0014], [0.0002], [0.0019], [0.0078], [0.0008], [0.0028], [0.0002], [0.0025], [0.0005], [0.0016]]}

Sum of the work: 0.1611 hartree. Energy above the relaxed shape: 0.1669 hartree